# Binding of pairs of molecules (computed, isolated molecules, best geometry found, against the relaxed molecules far apart, ±0.4 kJ/mol)

pair: interaction energy (kJ/mol)
- O[C@@H]1CCN1 with hydrogen chloride (Cl): -28
- chloride ([Cl-]) with fluoromethane (CF): -41